Isomers of C10H16N2O, calculated (gas phase, 298.15 K, ±0.6 kcal/mol)

isomer: ΔH relative to the lowest isomer listed (kcal/mol)
- CC(C)NNCOc1ccccc1: 42.2
- Cn1nccc1C[C@@H]1CCCOC1: 30.2
- CC(C)(C)N1CC[C@@H](C#N)CC1=O: 6.9
- CC(C)(C)c1cc(O)nc(CN)c1: 0.0